Bonds broken and formed, calculated (gas phase, 298.15 K, bond dissociation enthalpies in kJ/mol, ±2 kJ/mol):

C=CCCC(=S)C(N)=O + hydrogen fluoride, F -> NF + C=CCCC(=S)C=O
Broken: N-C in C=CCCC(=S)C(N)=O 345, F-H in hydrogen fluoride, F 570
Formed: N-F in NF 292, C-H in C=CCCC(=S)C=O 303
ΔH = 915 - 595 = 320 kJ/mol

C=CCCC(=S)CCO + chlorine, ClCl -> hydrogen chloride, Cl + C=CC(Cl)CC(=S)CCO
Broken: H-C in C=CCCC(=S)CCO 355, Cl-Cl in chlorine, ClCl 242
Formed: H-Cl in hydrogen chloride, Cl 431, C-Cl in C=CC(Cl)CC(=S)CCO 281
ΔH = 597 - 712 = -115 kJ/mol